Calculated proton affinities of O=CCCCCCC1CC1 (isolated molecules, 298.15 K, machine-learned potential, ±0.5 kcal/mol)

{"ion_formed": "[OH+]=CCCCCCC1CC1", "atom": "O", "proton_affinity_kcal_per_mol": 190.7}